Acidities, computed (isolated molecules, 298.15 K, ±0.4 kcal/mol):

CC(C)C(O)(O)CCN:

{"ion_formed": "CC(C)C([O-])(O)CCN", "atom": "O", "deprotonation_enthalpy_kcal_per_mol": 364.4}

CC(C)C(O)(O)Cc1ccccc1:

{"ion_formed": "CC(C)C([O-])(O)Cc1ccccc1", "atom": "O", "deprotonation_enthalpy_kcal_per_mol": 357.0}

CC(C)CC(O)(O)CCO:

{"ion_formed": "CC(C)CC([O-])(O)CCO", "atom": "O", "deprotonation_enthalpy_kcal_per_mol": 350.0}

CC(C)CC(O)(O)CN:

{"ion_formed": "CC(C)CC([O-])(O)CN", "atom": "O", "deprotonation_enthalpy_kcal_per_mol": 359.1}
{"ion_formed": "CC(C)CC(O)(O)C[NH-]", "atom": "N", "deprotonation_enthalpy_kcal_per_mol": 375.7}

CC(N)(O)O:

{"ion_formed": "CC(N)([O-])O", "atom": "O", "deprotonation_enthalpy_kcal_per_mol": 361.5}
{"ion_formed": "CC([NH-])(O)O", "atom": "N", "deprotonation_enthalpy_kcal_per_mol": 377.5}

CC(O)(O)B(O)O:

{"ion_formed": "CC(O)(O)B([O-])O", "atom": "O", "deprotonation_enthalpy_kcal_per_mol": 345.7}
{"ion_formed": "CC([O-])(O)B(O)O", "atom": "O", "deprotonation_enthalpy_kcal_per_mol": 354.2}

CC(O)(O)C#N:

{"ion_formed": "CC([O-])(O)C#N", "atom": "O", "deprotonation_enthalpy_kcal_per_mol": 343.5}

CC(O)(O)C(=O)O:

{"ion_formed": "CC(O)(O)C(=O)[O-]", "atom": "O", "deprotonation_enthalpy_kcal_per_mol": 327.4}
{"ion_formed": "CC([O-])(O)C(=O)O", "atom": "O", "deprotonation_enthalpy_kcal_per_mol": 347.4}

CC(O)(O)C(F)F:

{"ion_formed": "CC([O-])(O)C(F)F", "atom": "O", "deprotonation_enthalpy_kcal_per_mol": 355.5}

CC(O)(O)C(N)=O:

{"ion_formed": "CC(O)(O)C([NH-])=O", "atom": "N", "deprotonation_enthalpy_kcal_per_mol": 346.4}
{"ion_formed": "CC([O-])(O)C(N)=O", "atom": "O", "deprotonation_enthalpy_kcal_per_mol": 352.9}

CC(O)(O)C=O:

{"ion_formed": "CC([O-])(O)C=O", "atom": "O", "deprotonation_enthalpy_kcal_per_mol": 351.1}